Bond dissociation enthalpies, computed (gas phase, 298.15 K, from a machine-learned potential, ±0.03 eV)

**O=C1CC(CO)CN1c1ccccc1**

bond  radicals formed                    bond dissociation enthalpy (eV)
C-C   O=C1C[CH]CN1c1ccccc1 + [CH2]O      3.714
C-H   O=C1CC(CO)[CH]N1c1ccccc1 + [H]     4.071
C-O   [CH2]C1CC(=O)N(c2ccccc2)C1 + [OH]  4.113
C-H   O=C1[CH]C(CO)CN1c1ccccc1 + [H]     4.120
C-H   O=C1CC([CH]O)CN1c1ccccc1 + [H]     4.137
C-H   O=C1C[C](CO)CN1c1ccccc1 + [H]      4.251
O-H   [O]CC1CC(=O)N(c2ccccc2)C1 + [H]    4.567
C-N   O=C1CC(CO)C[N]1 + [c]1ccccc1       4.725
C-H   O=C1CC(CO)CN1c1[c]cccc1 + [H]      4.863
C-H   O=C1CC(CO)CN1c1c[c]ccc1 + [H]      4.882
C-H   O=C1CC(CO)CN1c1cc[c]cc1 + [H]      4.916

**O=C1CC(Cc2ccccc2)CN1**

bond  radicals formed                bond dissociation enthalpy (eV)
C-C   O=C1C[CH]CN1 + [CH2]c1ccccc1   3.303
C-H   O=C1CC([CH]c2ccccc2)CN1 + [H]  3.848
C-H   O=C1CC(Cc2ccccc2)[CH]N1 + [H]  4.041
C-H   O=C1[CH]C(Cc2ccccc2)CN1 + [H]  4.161
C-H   O=C1C[C](Cc2ccccc2)CN1 + [H]   4.193
C-C   [CH2]C1CNC(=O)C1 + [c]1ccccc1  4.482
N-H   O=C1CC(Cc2ccccc2)C[N]1 + [H]   4.691
C-H   O=C1CC(Cc2[c]cccc2)CN1 + [H]   4.877
C-H   O=C1CC(Cc2c[c]ccc2)CN1 + [H]   4.882
C-H   O=C1CC(Cc2cc[c]cc2)CN1 + [H]   4.900

**O=C1CC(Cc2ccccc2)CN1C(F)(F)F**

bond  radicals formed                          bond dissociation enthalpy (eV)
C-C   O=C1C[CH]CN1C(F)(F)F + [CH2]c1ccccc1     3.335
C-H   O=C1CC([CH]c2ccccc2)CN1C(F)(F)F + [H]    3.862
C-H   O=C1[CH]C(Cc2ccccc2)CN1C(F)(F)F + [H]    4.132
C-H   O=C1CC(Cc2ccccc2)[CH]N1C(F)(F)F + [H]    4.137
C-H   O=C1C[C](Cc2ccccc2)CN1C(F)(F)F + [H]     4.212
C-N   O=C1CC(Cc2ccccc2)C[N]1 + F[C](F)F        4.418
C-C   [CH2]C1CC(=O)N(C(F)(F)F)C1 + [c]1ccccc1  4.496
C-H   O=C1CC(Cc2[c]cccc2)CN1C(F)(F)F + [H]     4.874
C-H   O=C1CC(Cc2c[c]ccc2)CN1C(F)(F)F + [H]     4.887
C-H   O=C1CC(Cc2cc[c]cc2)CN1C(F)(F)F + [H]     4.905
C-F   O=C1CC(Cc2ccccc2)CN1[C](F)F + [F]        5.432